A relaxed molecule, computed positions (Å). Atoms in the order of the SMILES, hydrogens last

CC(=O)/C=C(/O)C[S@](C)=O

Bonds of each atom but hydrogen, with their lengths:
C1: C2 1.508, H11 1.086, H12 1.091, H13 1.090
C2: C1 1.508, O3 1.223, C4 1.466
O3: C2 1.223
C4: C2 1.466, C5 1.350, H14 1.082
C5: C4 1.350, O6 1.341, C7 1.495
O6: C5 1.341, H15 0.981
C7: C5 1.495, S8 1.809, H16 1.088, H17 1.090
S8: C7 1.809, C9 1.791, O10 1.499
C9: S8 1.791, H18 1.087, H19 1.089, H20 1.088
O10: S8 1.499

C4=C5 E: C2 and O6 on opposite sides

atom  x (Å)   y (Å)   z (Å)
C1    3.185   0.566   0.211
C2    1.763   0.394   -0.262
O3    1.323   1.085   -1.170
C4    0.988   -0.618  0.463
C5    -0.229  -1.084  0.109
O6    -0.838  -1.994  0.884
C7    -0.970  -0.688  -1.127
S8    -2.606  -0.020  -0.738
C9    -2.069  1.330   0.309
O10   -3.239  -1.043  0.156
H11   3.679   1.328   -0.384
H12   3.193   0.855   1.263
H13   3.722   -0.379  0.132
H14   1.430   -1.042  1.355
H15   -1.803  -1.945  0.714
H16   -0.419  0.052   -1.703
H17   -1.186  -1.571  -1.729
H18   -2.966  1.851   0.634
H19   -1.434  1.988   -0.282
H20   -1.525  0.932   1.163